**Computed proton affinities of Nc1cc(C=O)cc(C(=O)Nc2cc3c(cn2)CCSC3)c1 (isolated molecules, 298.15 K, from a machine-learned potential, ±0.7 kcal/mol)**

{"ion_formed": "Nc1cc(C=O)cc(C(=O)Nc2cc3c(c[nH+]2)CCSC3)c1", "atom": "N", "proton_affinity_kcal_per_mol": 234.5}
{"ion_formed": "Nc1cc(C=O)cc(C(=[OH+])Nc2cc3c(cn2)CCSC3)c1", "atom": "O", "proton_affinity_kcal_per_mol": 228.3}
{"ion_formed": "[NH3+]c1cc(C=O)cc(C(=O)Nc2cc3c(cn2)CCSC3)c1", "atom": "N", "proton_affinity_kcal_per_mol": 205.0}
{"ion_formed": "Nc1cc(C=O)cc(C(=O)Nc2cc3c(cn2)CC[SH+]C3)c1", "atom": "S", "proton_affinity_kcal_per_mol": 203.2}
{"ion_formed": "Nc1cc(C=[OH+])cc(C(=O)Nc2cc3c(cn2)CCSC3)c1", "atom": "O", "proton_affinity_kcal_per_mol": 202.2}